## Conformers, computed (isolated molecules, atoms numbered as in the SMILES, hydrogens last, from a machine-learned potential, ±0.1 kcal/mol)

### CSCC(=C=O)C(F)F

conformer,shape,energy above the lowest (kcal/mol)
1,C1-S2-C3-C4 67°; S2-C3-C4-C5 -111°; C3-C4-C7-F8 -176°,0.00
2,C1-S2-C3-C4 -71°; S2-C3-C4-C5 -17°; C3-C4-C7-F8 -60°,0.50
3,C1-S2-C3-C4 167°; S2-C3-C4-C5 108°; C3-C4-C7-F8 179°,1.46
4,C1-S2-C3-C4 -68°; S2-C3-C4-C5 96°; C3-C4-C7-F8 60°,1.57

15
CSCC(=C=O)C(F)F conformer 1, 0.00 kcal/mol
C 0.03 1.67 -1.58
S -0.22 -0.08 -1.93
C 0.75 -0.78 -0.58
C 0.16 -0.52 0.78
C 0.75 0.29 1.64
O 1.28 1.01 2.37
C -1.12 -1.17 1.17
F -1.53 -0.73 2.38
F -0.96 -2.52 1.26
H -0.55 2.23 -2.31
H 1.08 1.94 -1.67
H -0.33 1.91 -0.58
H 0.78 -1.85 -0.77
H 1.77 -0.41 -0.63
H -1.91 -0.99 0.44

15
CSCC(=C=O)C(F)F conformer 2, 0.50 kcal/mol
C -1.53 0.26 -1.80
S -1.57 1.36 -0.37
C 0.11 1.12 0.23
C 0.35 -0.24 0.84
C -0.65 -1.01 1.21
O -1.51 -1.73 1.53
C 1.73 -0.73 1.06
F 2.40 -0.80 -0.13
F 2.43 0.15 1.83
H -2.52 0.31 -2.25
H -0.79 0.60 -2.52
H -1.32 -0.76 -1.51
H 0.29 1.91 0.96
H 0.81 1.27 -0.60
H 1.78 -1.71 1.53

15
CSCC(=C=O)C(F)F conformer 3, 1.46 kcal/mol
C 0.96 2.36 -1.14
S 0.64 1.41 0.35
C -0.49 0.18 -0.35
C -0.68 -0.95 0.62
C -1.81 -1.11 1.28
O -2.80 -1.23 1.86
C 0.43 -1.92 0.86
F 0.06 -2.85 1.77
F 0.72 -2.59 -0.30
H 0.04 2.82 -1.51
H 1.40 1.73 -1.91
H 1.66 3.15 -0.88
H -0.06 -0.21 -1.27
H -1.44 0.64 -0.58
H 1.35 -1.45 1.19

15
CSCC(=C=O)C(F)F conformer 4, 1.57 kcal/mol
C 0.63 2.27 -0.04
S -0.85 1.59 -0.79
C -1.10 0.18 0.31
C -0.05 -0.90 0.22
C 0.96 -0.94 1.06
O 1.85 -0.96 1.80
C -0.16 -1.98 -0.80
F -0.17 -1.48 -2.06
F -1.35 -2.64 -0.65
H 0.90 3.16 -0.61
H 1.46 1.56 -0.09
H 0.45 2.56 1.00
H -1.17 0.55 1.33
H -2.06 -0.24 0.04
H 0.64 -2.72 -0.73

### CSCC(=C=O)C=O

conformer,shape,energy above the lowest (kcal/mol)
1,C1-S2-C3-C4 -62°; S2-C3-C4-C5 -76°; C3-C4-C7-O8 1°,0.00
2,C1-S2-C3-C4 70°; S2-C3-C4-C5 -95°; C3-C4-C7-O8 3°,0.85
3,C1-S2-C3-C4 175°; S2-C3-C4-C5 80°; C3-C4-C7-O8 -3°,1.54
4,C1-S2-C3-C4 65°; S2-C3-C4-C5 -107°; C3-C4-C7-O8 -178°,1.95
5,C1-S2-C3-C4 -60°; S2-C3-C4-C5 -74°; C3-C4-C7-O8 -177°,2.46

14
CSCC(=C=O)C=O conformer 1, 0.00 kcal/mol
C 0.43 1.28 1.58
S -1.26 1.21 0.95
C -1.20 -0.41 0.15
C -0.21 -0.53 -0.98
C -0.45 -0.00 -2.17
O -0.65 0.45 -3.22
C 1.07 -1.20 -0.78
O 1.40 -1.70 0.27
H 0.63 0.42 2.23
H 0.51 2.19 2.16
H 1.15 1.30 0.77
H -2.22 -0.60 -0.19
H -0.93 -1.17 0.88
H 1.74 -1.23 -1.66

14
CSCC(=C=O)C=O conformer 2, 0.85 kcal/mol
C 1.97 0.83 0.53
S 0.95 1.38 -0.84
C 0.05 -0.16 -1.14
C -0.93 -0.52 -0.06
C -0.62 -1.34 0.93
O -0.36 -2.06 1.80
C -2.28 0.05 -0.07
O -2.67 0.77 -0.96
H 1.37 0.55 1.39
H 2.61 1.67 0.81
H 2.61 -0.01 0.23
H -0.52 0.01 -2.06
H 0.76 -0.96 -1.32
H -2.93 -0.23 0.77

14
CSCC(=C=O)C=O conformer 3, 1.54 kcal/mol
C 0.24 1.96 -1.80
S -0.56 0.42 -1.33
C 0.45 0.04 0.13
C -0.10 -1.17 0.82
C 0.16 -2.40 0.39
O 0.38 -3.48 0.03
C -0.98 -1.04 1.97
O -1.27 0.04 2.46
H 1.30 1.80 -2.03
H -0.26 2.33 -2.69
H 0.15 2.71 -1.01
H 1.49 -0.10 -0.17
H 0.38 0.86 0.84
H -1.38 -1.98 2.39

14
CSCC(=C=O)C=O conformer 4, 1.95 kcal/mol
C 0.82 -1.96 -0.14
S -0.84 -1.54 -0.68
C -1.14 -0.14 0.43
C -0.23 1.03 0.17
C 0.76 1.34 1.00
O 1.62 1.61 1.71
C -0.37 1.85 -1.03
O 0.34 2.79 -1.33
H 1.50 -1.13 -0.29
H 1.16 -2.80 -0.76
H 0.83 -2.27 0.90
H -2.17 0.15 0.25
H -1.07 -0.48 1.46
H -1.21 1.54 -1.68

### CSCC(=C=O)CO

conformer,shape,energy above the lowest (kcal/mol)
1,C1-S2-C3-C4 64°; S2-C3-C4-C5 -114°; C3-C4-C7-O8 -79°; C4-C7-O8-H16 57°,0.00
2,C1-S2-C3-C4 -67°; S2-C3-C4-C5 108°; C3-C4-C7-O8 -65°; C4-C7-O8-H16 -61°,1.21
3,C1-S2-C3-C4 67°; S2-C3-C4-C5 -113°; C3-C4-C7-O8 66°; C4-C7-O8-H16 -164°,2.12
4,C1-S2-C3-C4 164°; S2-C3-C4-C5 107°; C3-C4-C7-O8 78°; C4-C7-O8-H16 -54°,2.27

16
CSCC(=C=O)CO conformer 1, 0.00 kcal/mol
C 1.34 1.76 0.03
S 1.02 0.75 -1.42
C 0.84 -0.87 -0.61
C -0.32 -0.95 0.33
C -0.12 -1.11 1.62
O 0.05 -1.27 2.76
C -1.73 -0.74 -0.18
O -2.07 0.62 -0.36
H 2.26 1.45 0.51
H 1.44 2.79 -0.31
H 0.51 1.70 0.73
H 1.78 -1.11 -0.11
H 0.71 -1.57 -1.43
H -2.45 -1.15 0.53
H -1.83 -1.29 -1.12
H -1.42 0.99 -0.97

16
CSCC(=C=O)CO conformer 2, 1.21 kcal/mol
C 0.38 -2.13 -1.26
S -0.18 -1.99 0.44
C -1.06 -0.42 0.32
C -0.15 0.76 0.06
C -0.14 1.35 -1.11
O -0.13 1.88 -2.15
C 0.76 1.24 1.15
O 0.05 1.76 2.26
H -0.46 -2.20 -1.94
H 1.01 -1.29 -1.53
H 0.97 -3.04 -1.33
H -1.55 -0.28 1.28
H -1.83 -0.50 -0.45
H 1.47 1.97 0.76
H 1.32 0.39 1.54
H -0.47 2.51 1.95

16
CSCC(=C=O)CO conformer 3, 2.12 kcal/mol
C -0.58 1.81 1.61
S -1.11 0.09 1.66
C -1.18 -0.23 -0.13
C 0.17 -0.22 -0.79
C 0.47 0.72 -1.66
O 0.74 1.56 -2.42
C 1.17 -1.29 -0.47
O 0.65 -2.52 -0.96
H 0.37 1.90 1.09
H -0.46 2.13 2.64
H -1.34 2.43 1.13
H -1.61 -1.23 -0.23
H -1.86 0.48 -0.59
H 2.13 -1.06 -0.93
H 1.30 -1.33 0.61
H 1.14 -3.23 -0.54

16
CSCC(=C=O)CO conformer 4, 2.27 kcal/mol
C 2.08 -0.80 -1.69
S 1.20 0.50 -0.82
C -0.41 -0.33 -0.62
C -1.23 0.37 0.42
C -2.26 1.11 0.07
O -3.19 1.74 -0.23
C -0.84 0.30 1.88
O 0.23 1.16 2.24
H 2.11 -1.71 -1.10
H 3.10 -0.45 -1.86
H 1.62 -1.00 -2.66
H -0.21 -1.35 -0.30
H -0.92 -0.36 -1.58
H -0.58 -0.74 2.10
H -1.68 0.58 2.51
H 0.96 0.98 1.64

### CSCC(=C=O)OC(C)=O

conformer,shape,energy above the lowest (kcal/mol)
1,C1-S2-C3-C4 -66°; S2-C3-C4-C5 108°; C3-C4-O7-C8 175°; C4-O7-C8-C9 -177°,0.00
2,C1-S2-C3-C4 66°; S2-C3-C4-C5 -110°; C3-C4-O7-C8 -107°; C4-O7-C8-C9 168°,1.65
3,C1-S2-C3-C4 59°; S2-C3-C4-C5 -125°; C3-C4-O7-C8 66°; C4-O7-C8-C9 -174°,3.05
4,C1-S2-C3-C4 -76°; S2-C3-C4-C5 -112°; C3-C4-O7-C8 73°; C4-O7-C8-C9 -177°,4.54
5,C1-S2-C3-C4 -169°; S2-C3-C4-C5 -117°; C3-C4-O7-C8 68°; C4-O7-C8-C9 -175°,4.73

18
CSCC(=C=O)OC(C)=O conformer 1, 0.00 kcal/mol
C 2.20 -1.45 -1.23
S 1.71 -1.85 0.45
C -0.09 -1.86 0.22
C -0.67 -0.53 -0.11
C -1.12 -0.24 -1.33
O -1.46 -0.28 -2.45
O -0.62 0.41 0.92
C -1.05 1.63 0.59
C -0.92 2.61 1.70
O -1.46 1.86 -0.53
H 1.89 -2.23 -1.92
H 1.77 -0.50 -1.54
H 3.28 -1.36 -1.24
H -0.51 -2.22 1.16
H -0.35 -2.57 -0.56
H -1.70 3.36 1.61
H 0.05 3.10 1.61
H -0.97 2.12 2.66

18
CSCC(=C=O)OC(C)=O conformer 2, 1.65 kcal/mol
C 1.89 0.56 1.49
S 0.58 1.74 1.09
C 0.65 1.64 -0.72
C 0.24 0.31 -1.24
C 1.09 -0.53 -1.80
O 1.86 -1.23 -2.32
O -1.07 -0.09 -0.99
C -1.23 -1.08 -0.05
C -2.67 -1.20 0.33
O -0.33 -1.75 0.36
H 1.64 -0.43 1.10
H 2.84 0.90 1.08
H 1.96 0.52 2.57
H -0.04 2.41 -1.07
H 1.65 1.89 -1.06
H -3.28 -1.31 -0.57
H -2.98 -0.28 0.82
H -2.81 -2.05 0.99

18
CSCC(=C=O)OC(C)=O conformer 3, 3.05 kcal/mol
C -2.61 0.68 -0.74
S -1.34 -0.13 -1.74
C 0.07 0.92 -1.32
C 0.39 0.93 0.14
C 0.45 2.05 0.84
O 0.49 3.05 1.43
O 0.50 -0.27 0.86
C 1.56 -1.06 0.51
C 1.50 -2.36 1.24
O 2.39 -0.72 -0.29
H -2.38 0.59 0.32
H -3.54 0.17 -0.95
H -2.70 1.73 -1.02
H -0.10 1.94 -1.65
H 0.91 0.51 -1.88
H 0.64 -2.93 0.87
H 2.41 -2.91 1.07
H 1.34 -2.18 2.30

18
CSCC(=C=O)OC(C)=O conformer 4, 4.54 kcal/mol
C 2.09 -0.38 -0.95
S 1.25 0.57 -2.23
C 0.01 1.43 -1.22
C -1.14 0.60 -0.78
C -2.37 0.79 -1.22
O -3.45 0.97 -1.63
O -0.94 -0.50 0.07
C -0.64 -0.18 1.37
C -0.36 -1.43 2.15
O -0.58 0.94 1.78
H 3.02 -0.74 -1.40
H 1.50 -1.23 -0.63
H 2.34 0.25 -0.10
H 0.50 1.88 -0.36
H -0.36 2.25 -1.85
H 0.58 -1.86 1.81
H -1.14 -2.16 1.97
H -0.30 -1.19 3.20

### CSCC(=C=O)c1ccc(N)cc1

conformer,shape,energy above the lowest (kcal/mol)
1,C1-S2-C3-C4 63°; S2-C3-C4-C5 -110°; C3-C4-C7-C8 -177°; C9-C10-N11-H21 28°,0.00
2,C1-S2-C3-C4 62°; S2-C3-C4-C5 -110°; C3-C4-C7-C8 3°; C9-C10-N11-H21 156°,0.03
3,C1-S2-C3-C4 -64°; S2-C3-C4-C5 106°; C3-C4-C7-C8 6°; C9-C10-N11-H21 -155°,0.03
4,C1-S2-C3-C4 -176°; S2-C3-C4-C5 -97°; C3-C4-C7-C8 -16°; C9-C10-N11-H21 -27°,1.22

### CSCC(=C=O)c1ccc([N+](=O)[O-])cc1

conformer,shape,energy above the lowest (kcal/mol)
1,C1-S2-C3-C4 64°; S2-C3-C4-C5 -108°; C3-C4-C7-C8 -2°; C9-C10-N11-O12 1°,0.00
2,C1-S2-C3-C4 -62°; S2-C3-C4-C5 109°; C3-C4-C7-C8 180°; C9-C10-N11-O12 -1°,0.00
3,C1-S2-C3-C4 -176°; S2-C3-C4-C5 -101°; C3-C4-C7-C8 -8°; C9-C10-N11-O12 -1°,1.08